Conformers (calculated, gas phase, atoms numbered as in the SMILES, hydrogens last, from a machine-learned potential, ±0.4 kJ/mol)

CS(=O)(=O)[C@H]1CCN[C@@H]2CCCC[C@H](Cl)[C@H]2CS1

conformer	shape	relative energy (kJ/mol)
1	C1-S2-C5-C6 173°	0.00
2	C1-S2-C5-C6 -73°	7.08
3	C1-S2-C5-C6 175°; hydrogen bond N8-H···O4 2.11 Å	11.03
4	C1-S2-C5-C6 178°	20.63
5	C1-S2-C5-C6 63°; hydrogen bond N8-H···O4 2.02 Å	26.34

C=C(CO/C=C/Oc1ccccc1)[C@H]1CO1

conformer	shape	relative energy (kJ/mol)
1	C1-C2-C3-O4 136°; C2-C3-O4-C5 -71°; C3-O4-C5-C6 -7°; C5-C6-O7-C8 -133°; C6-O7-C8-C9 -169°	0.00
2	C1-C2-C3-O4 -108°; C2-C3-O4-C5 -178°; C3-O4-C5-C6 -3°; C5-C6-O7-C8 -133°; C6-O7-C8-C9 16°	1.99
3	C1-C2-C3-O4 125°; C2-C3-O4-C5 179°; C3-O4-C5-C6 -1°; C5-C6-O7-C8 -132°; C6-O7-C8-C9 16°	3.78
4	C1-C2-C3-O4 16°; C2-C3-O4-C5 75°; C3-O4-C5-C6 -2°; C5-C6-O7-C8 132°; C6-O7-C8-C9 -18°	5.24
5	C1-C2-C3-O4 121°; C2-C3-O4-C5 -68°; C3-O4-C5-C6 144°; C5-C6-O7-C8 134°; C6-O7-C8-C9 163°	12.83

C=C(CO/C=C\Oc1ccccc1)[C@H]1CO1

conformer	shape	relative energy (kJ/mol)
1	C1-C2-C3-O4 128°; C2-C3-O4-C5 -69°; C3-O4-C5-C6 140°; C5-C6-O7-C8 147°; C6-O7-C8-C9 -24°	0.00
2	C1-C2-C3-O4 127°; C2-C3-O4-C5 -67°; C3-O4-C5-C6 170°; C5-C6-O7-C8 141°; C6-O7-C8-C9 -22°	1.62
3	C1-C2-C3-O4 -129°; C2-C3-O4-C5 69°; C3-O4-C5-C6 -139°; C5-C6-O7-C8 -142°; C6-O7-C8-C9 -153°	3.84
4	C1-C2-C3-O4 121°; C2-C3-O4-C5 169°; C3-O4-C5-C6 -161°; C5-C6-O7-C8 55°; C6-O7-C8-C9 -157°	6.32
5	C1-C2-C3-O4 -119°; C2-C3-O4-C5 68°; C3-O4-C5-C6 31°; C5-C6-O7-C8 144°; C6-O7-C8-C9 -23°	6.76